Bond strengths (computed, isolated molecules, 298.15 K, machine-learned potential, ±0.02 eV):

C=CN1CCC(NC(C)=O)C1

| bond | radicals formed | bond dissociation enthalpy (eV) |
| --- | --- | --- |
| C-H | [CH]=CN1CCC(NC(C)=O)C1 + [H] (hydrogen atom) | 4.903 |
| N-H | C=CN1CCC([N]C(C)=O)C1 + [H] (hydrogen atom) | 4.690 |
| C-H | C=[C]N1CCC(NC(C)=O)C1 + [H] (hydrogen atom) | 4.627 |
| C-H | C=CN1C[CH]C(NC(C)=O)C1 + [H] (hydrogen atom) | 4.281 |
| C-H | [CH2]C(=O)NC1CCN(C=C)C1 + [H] (hydrogen atom) | 4.265 |
| C-N | C=CN1CCC([NH])C1 + C[C]=O (acetyl radical) | 4.199 |
| C-N | [CH]=C (vinyl radical) + CC(=O)NC1CC[N]C1 | 4.142 |
| C-N | C=CN1C[CH]CC1 + CC([NH])=O | 4.117 |
| C-H | C=CN1CC[C](NC(C)=O)C1 + [H] (hydrogen atom) | 4.078 |
| C-H | C=CN1[CH]CC(NC(C)=O)C1 + [H] (hydrogen atom) | 3.865 |
| C-H | C=CN1[CH]C(NC(C)=O)CC1 + [H] (hydrogen atom) | 3.843 |
| C-C | C=CN1CCC(N[C]=O)C1 + [CH3] (methyl radical) | 3.833 |

C=CN1CCC(OC(C)=O)C1

| bond | radicals formed | bond dissociation enthalpy (eV) |
| --- | --- | --- |
| C-H | [CH]=CN1CCC(OC(C)=O)C1 + [H] (hydrogen atom) | 4.905 |
| C-H | C=[C]N1CCC(OC(C)=O)C1 + [H] (hydrogen atom) | 4.631 |
| C-O | C=CN1CCC([O])C1 + C[C]=O (acetyl radical) | 4.354 |
| C-H | C=CN1C[CH]C(OC(C)=O)C1 + [H] (hydrogen atom) | 4.306 |
| C-H | C=CN1CC[C](OC(C)=O)C1 + [H] (hydrogen atom) | 4.291 |
| C-H | [CH2]C(=O)OC1CCN(C=C)C1 + [H] (hydrogen atom) | 4.278 |
| C-N | [CH]=C (vinyl radical) + CC(=O)OC1CC[N]C1 | 4.113 |
| C-C | C=CN1CCC(O[C]=O)C1 + [CH3] (methyl radical) | 4.091 |
| C-H | C=CN1[CH]CC(OC(C)=O)C1 + [H] (hydrogen atom) | 3.890 |
| C-O | C=CN1C[CH]CC1 + CC([O])=O | 3.843 |
| C-H | C=CN1[CH]C(OC(C)=O)CC1 + [H] (hydrogen atom) | 3.810 |

C=CN1CCC(OC)C1

| bond | radicals formed | bond dissociation enthalpy (eV) |
| --- | --- | --- |
| C-H | [CH]=CN1CCC(OC)C1 + [H] (hydrogen atom) | 4.898 |
| C-H | C=[C]N1CCC(OC)C1 + [H] (hydrogen atom) | 4.631 |
| C-H | C=CN1C[CH]C(OC)C1 + [H] (hydrogen atom) | 4.319 |
| C-N | [CH]=C (vinyl radical) + COC1CC[N]C1 | 4.153 |
| C-H | [CH2]OC1CCN(C=C)C1 + [H] (hydrogen atom) | 4.152 |
| C-H | C=CN1CC[C](OC)C1 + [H] (hydrogen atom) | 4.126 |
| C-H | C=CN1[CH]CC(OC)C1 + [H] (hydrogen atom) | 3.901 |
| C-H | C=CN1[CH]C(OC)CC1 + [H] (hydrogen atom) | 3.794 |
| C-O | C=CN1C[CH]CC1 + C[O] (methoxy radical) | 3.683 |
| C-O | C=CN1CCC([O])C1 + [CH3] (methyl radical) | 3.632 |

C=CN1CCC(S(C)(=O)=O)C1

| bond | radicals formed | bond dissociation enthalpy (eV) |
| --- | --- | --- |
| C-H | [CH]=CN1CCC(S(C)(=O)=O)C1 + [H] (hydrogen atom) | 4.899 |
| C-H | C=[C]N1CCC(S(C)(=O)=O)C1 + [H] (hydrogen atom) | 4.676 |
| C-H | [CH2]S(=O)(=O)C1CCN(C=C)C1 + [H] (hydrogen atom) | 4.512 |
| C-H | C=CN1CC[C](S(C)(=O)=O)C1 + [H] (hydrogen atom) | 4.233 |
| C-H | C=CN1C[CH]C(S(C)(=O)=O)C1 + [H] (hydrogen atom) | 4.181 |
| C-N | [CH]=C (vinyl radical) + CS(=O)(=O)C1CC[N]C1 | 4.137 |
| C-H | C=CN1[CH]CC(S(C)(=O)=O)C1 + [H] (hydrogen atom) | 3.858 |
| C-H | C=CN1[CH]C(S(C)(=O)=O)CC1 + [H] (hydrogen atom) | 3.763 |
| C-S | C=CN1CCC([S](=O)=O)C1 + [CH3] (methyl radical) | 3.106 |
| C-S | C=CN1C[CH]CC1 + C[S](=O)=O | 3.048 |

C=CN1CCC(S)C1

| bond | radicals formed | bond dissociation enthalpy (eV) |
| --- | --- | --- |
| C-H | [CH]=CN1CCC(S)C1 + [H] (hydrogen atom) | 4.926 |
| C-H | C=[C]N1CCC(S)C1 + [H] (hydrogen atom) | 4.631 |
| C-H | C=CN1C[CH]C(S)C1 + [H] (hydrogen atom) | 4.185 |
| C-N | [CH]=C (vinyl radical) + SC1CC[N]C1 | 4.127 |
| C-H | C=CN1CC[C](S)C1 + [H] (hydrogen atom) | 4.017 |
| C-H | C=CN1[CH]CC(S)C1 + [H] (hydrogen atom) | 3.914 |
| S-H | C=CN1CCC([S])C1 + [H] (hydrogen atom) | 3.814 |
| C-H | C=CN1[CH]C(S)CC1 + [H] (hydrogen atom) | 3.781 |
| C-S | C=CN1C[CH]CC1 + [SH] (sulfanyl radical) | 3.153 |

C=CN1CCC([N+](=O)[O-])C1

| bond | radicals formed | bond dissociation enthalpy (eV) |
| --- | --- | --- |
| C-H | [CH]=CN1CCC([N+](=O)[O-])C1 + [H] (hydrogen atom) | 4.921 |
| C-H | C=[C]N1CCC([N+](=O)[O-])C1 + [H] (hydrogen atom) | 4.657 |
| C-H | C=CN1C[CH]C([N+](=O)[O-])C1 + [H] (hydrogen atom) | 4.265 |
| C-N | [CH]=C (vinyl radical) + O=[N+]([O-])C1CC[N]C1 | 4.093 |
| C-H | C=CN1CC[C]([N+](=O)[O-])C1 + [H] (hydrogen atom) | 4.042 |
| C-H | C=CN1[CH]CC([N+](=O)[O-])C1 + [H] (hydrogen atom) | 3.916 |
| C-H | C=CN1[CH]C([N+](=O)[O-])CC1 + [H] (hydrogen atom) | 3.702 |
| C-N | C=CN1C[CH]CC1 + O=[N+][O-] | 2.587 |

C=CN1CCC(c2ccccc2)C1

| bond | radicals formed | bond dissociation enthalpy (eV) |
| --- | --- | --- |
| C-H | [CH]=CN1CCC(c2ccccc2)C1 + [H] (hydrogen atom) | 4.906 |
| C-H | C=CN1CCC(c2cc[c]cc2)C1 + [H] (hydrogen atom) | 4.897 |
| C-H | C=CN1CCC(c2c[c]ccc2)C1 + [H] (hydrogen atom) | 4.878 |
| C-H | C=CN1CCC(c2[c]cccc2)C1 + [H] (hydrogen atom) | 4.856 |
| C-H | C=[C]N1CCC(c2ccccc2)C1 + [H] (hydrogen atom) | 4.615 |
| C-C | C=CN1C[CH]CC1 + [c]1ccccc1 (phenyl radical) | 4.351 |
| C-H | C=CN1C[CH]C(c2ccccc2)C1 + [H] (hydrogen atom) | 4.235 |
| C-N | [CH]=C (vinyl radical) + c1ccc(C2CC[N]C2)cc1 | 4.111 |
| C-H | C=CN1[CH]CC(c2ccccc2)C1 + [H] (hydrogen atom) | 3.858 |
| C-H | C=CN1[CH]C(c2ccccc2)CC1 + [H] (hydrogen atom) | 3.858 |
| C-H | C=CN1CC[C](c2ccccc2)C1 + [H] (hydrogen atom) | 3.657 |

CC(=O)C1CCN(C#N)C1

| bond | radicals formed | bond dissociation enthalpy (eV) |
| --- | --- | --- |
| C-N | CC(=O)C1CC[N]C1 + [C]#N | 4.678 |
| C-H | CC(=O)C1[CH]CN(C#N)C1 + [H] (hydrogen atom) | 4.278 |
| C-H | [CH2]C(=O)C1CCN(C#N)C1 + [H] (hydrogen atom) | 4.169 |
| C-H | CC(=O)C1C[CH]N(C#N)C1 + [H] (hydrogen atom) | 4.062 |
| C-H | CC(=O)C1[CH]N(C#N)CC1 + [H] (hydrogen atom) | 3.963 |
| C-H | CC(=O)[C]1CCN(C#N)C1 + [H] (hydrogen atom) | 3.839 |
| C-C | [CH3] (methyl radical) + N#CN1CCC([C]=O)C1 | 3.700 |
| C-C | C[C]=O (acetyl radical) + N#CN1C[CH]CC1 | 3.486 |